# Acidities (calculated, gas phase, 298.15 K, ±0.03 eV)

## COc1cccc(NC(=O)C[N+](=O)[O-])c1

ion formed	atom	deprotonation enthalpy (eV)
COc1cccc(NC(=O)[CH-][N+](=O)[O-])c1	C	14.065
COc1cccc([N-]C(=O)C[N+](=O)[O-])c1	N	14.511

## CS(=O)(=O)CC(=O)Nc1cccc(C#N)c1

ion formed	atom	deprotonation enthalpy (eV)
CS(=O)(=O)CC(=O)[N-]c1cccc(C#N)c1	N	14.211
CS(=O)(=O)[CH-]C(=O)Nc1cccc(C#N)c1	C	14.309
[CH2-]S(=O)(=O)CC(=O)Nc1cccc(C#N)c1	C	15.060